# Conformers, calculated (isolated molecules, atoms numbered as in the SMILES, hydrogens last, machine-learned potential, ±0.004 eV)

## CC(=O)N[C@@H](O)/C=C\c1ccc(C#N)cc1

| conformer | shape | ΔE (eV) |
| --- | --- | --- |
| 1 | C1-C2-N4-C5 -174°; C2-N4-C5-O6 59°; N4-C5-O6-H22 -65°; N4-C5-C7-C8 93°; C7-C8-C9-C10 150°; hydrogen bond O6-H···O3 2.19 Å | 0.000 |
| 2 | C1-C2-N4-C5 -178°; C2-N4-C5-O6 60°; N4-C5-O6-H22 -60°; N4-C5-C7-C8 141°; C7-C8-C9-C10 38°; hydrogen bond O6-H···O3 2.11 Å | 0.018 |
| 3 | C1-C2-N4-C5 -178°; C2-N4-C5-O6 65°; N4-C5-O6-H22 -64°; N4-C5-C7-C8 51°; C7-C8-C9-C10 -153°; hydrogen bond O6-H···O3 2.25 Å | 0.029 |
| 4 | C1-C2-N4-C5 -176°; C2-N4-C5-O6 63°; N4-C5-O6-H22 -64°; N4-C5-C7-C8 54°; C7-C8-C9-C10 -158°; hydrogen bond O6-H···O3 2.23 Å | 0.031 |
| 5 | C1-C2-N4-C5 -178°; C2-N4-C5-O6 59°; N4-C5-O6-H22 -64°; N4-C5-C7-C8 -45°; C7-C8-C9-C10 143°; hydrogen bond O6-H···O3 2.12 Å | 0.055 |

## CC(=O)N[C@@H](O)/C=C/c1ccc(C(F)(F)F)cc1

| conformer | shape | ΔE (eV) |
| --- | --- | --- |
| 1 | C1-C2-N4-C5 -178°; C2-N4-C5-O6 59°; N4-C5-O6-H24 -61°; N4-C5-C7-C8 106°; C7-C8-C9-C10 -13°; hydrogen bond O6-H···O3 2.11 Å | 0.000 |
| 2 | C1-C2-N4-C5 -179°; C2-N4-C5-O6 59°; N4-C5-O6-H24 -61°; N4-C5-C7-C8 102°; C7-C8-C9-C10 1°; hydrogen bond O6-H···O3 2.10 Å | 0.002 |
| 3 | C1-C2-N4-C5 -173°; C2-N4-C5-O6 62°; N4-C5-O6-H24 -65°; N4-C5-C7-C8 33°; C7-C8-C9-C10 -161°; hydrogen bond O6-H···O3 2.24 Å | 0.005 |
| 4 | C1-C2-N4-C5 -174°; C2-N4-C5-O6 63°; N4-C5-O6-H24 -66°; N4-C5-C7-C8 31°; C7-C8-C9-C10 170°; hydrogen bond O6-H···O3 2.27 Å | 0.009 |
| 5 | C1-C2-N4-C5 174°; C2-N4-C5-O6 -52°; N4-C5-O6-H24 59°; N4-C5-C7-C8 122°; C7-C8-C9-C10 -165°; hydrogen bond O6-H···O3 2.07 Å | 0.042 |

## CC(=O)N[C@@H](O)/C=C\c1ccc(C(F)(F)F)cc1

| conformer | shape | ΔE (eV) |
| --- | --- | --- |
| 1 | C1-C2-N4-C5 -174°; C2-N4-C5-O6 60°; N4-C5-O6-H24 -65°; N4-C5-C7-C8 94°; C7-C8-C9-C10 149°; hydrogen bond O6-H···O3 2.20 Å | 0.000 |
| 2 | C1-C2-N4-C5 -176°; C2-N4-C5-O6 60°; N4-C5-O6-H24 -65°; N4-C5-C7-C8 94°; C7-C8-C9-C10 148°; hydrogen bond O6-H···O3 2.20 Å | 0.002 |
| 3 | C1-C2-N4-C5 180°; C2-N4-C5-O6 64°; N4-C5-O6-H24 -64°; N4-C5-C7-C8 51°; C7-C8-C9-C10 30°; hydrogen bond O6-H···O3 2.22 Å | 0.025 |
| 4 | C1-C2-N4-C5 -180°; C2-N4-C5-O6 64°; N4-C5-O6-H24 -64°; N4-C5-C7-C8 52°; C7-C8-C9-C10 -153°; hydrogen bond O6-H···O3 2.23 Å | 0.026 |
| 5 | C1-C2-N4-C5 180°; C2-N4-C5-O6 66°; N4-C5-O6-H24 -64°; N4-C5-C7-C8 52°; C7-C8-C9-C10 29°; hydrogen bond O6-H···O3 2.26 Å | 0.027 |

## CC(=O)N[C@@H](O)/C=C\c1ccc(C)cc1

| conformer | shape | ΔE (eV) |
| --- | --- | --- |
| 1 | C1-C2-N4-C5 -178°; C2-N4-C5-O6 60°; N4-C5-O6-H21 -64°; N4-C5-C7-C8 92°; C7-C8-C9-C10 152°; hydrogen bond O6-H···O3 2.18 Å | 0.000 |
| 2 | C1-C2-N4-C5 179°; C2-N4-C5-O6 65°; N4-C5-O6-H21 -63°; N4-C5-C7-C8 50°; C7-C8-C9-C10 29°; hydrogen bond O6-H···O3 2.21 Å | 0.017 |
| 3 | C1-C2-N4-C5 176°; C2-N4-C5-O6 67°; N4-C5-O6-H21 -63°; N4-C5-C7-C8 52°; C7-C8-C9-C10 -154°; hydrogen bond O6-H···O3 2.24 Å | 0.017 |
| 4 | C1-C2-N4-C5 -179°; C2-N4-C5-O6 59°; N4-C5-O6-H21 -60°; N4-C5-C7-C8 140°; C7-C8-C9-C10 -144°; hydrogen bond O6-H···O3 2.10 Å | 0.023 |
| 5 | C1-C2-N4-C5 -175°; C2-N4-C5-O6 57°; N4-C5-O6-H21 -63°; N4-C5-C7-C8 -43°; C7-C8-C9-C10 142°; hydrogen bond O6-H···O3 2.11 Å | 0.044 |

## CC(=O)N[C@@H](O)/C=C/c1ccncc1

| conformer | shape | ΔE (eV) |
| --- | --- | --- |
| 1 | C1-C2-N4-C5 -175°; C2-N4-C5-O6 60°; N4-C5-O6-H20 -64°; N4-C5-C7-C8 -123°; C7-C8-C9-C10 -168°; hydrogen bond O6-H···O3 2.19 Å | 0.000 |
| 2 | C1-C2-N4-C5 -176°; C2-N4-C5-O6 61°; N4-C5-O6-H20 -65°; N4-C5-C7-C8 -127°; C7-C8-C9-C10 164°; hydrogen bond O6-H···O3 2.20 Å | 0.005 |
| 3 | C1-C2-N4-C5 -178°; C2-N4-C5-O6 58°; N4-C5-O6-H20 -61°; N4-C5-C7-C8 107°; C7-C8-C9-C10 172°; hydrogen bond O6-H···O3 2.10 Å | 0.045 |
| 4 | C1-C2-N4-C5 -173°; C2-N4-C5-O6 63°; N4-C5-O6-H20 -66°; N4-C5-C7-C8 29°; C7-C8-C9-C10 11°; hydrogen bond O6-H···O3 2.28 Å | 0.047 |
| 5 | C1-C2-N4-C5 -179°; C2-N4-C5-O6 59°; N4-C5-O6-H20 -61°; N4-C5-C7-C8 99°; C7-C8-C9-C10 161°; hydrogen bond O6-H···O3 2.10 Å | 0.048 |

## CC(=O)N[C@@H](O)/C=C\c1ccncc1

| conformer | shape | ΔE (eV) |
| --- | --- | --- |
| 1 | C1-C2-N4-C5 -176°; C2-N4-C5-O6 60°; N4-C5-O6-H20 -64°; N4-C5-C7-C8 93°; C7-C8-C9-C10 -31°; hydrogen bond O6-H···O3 2.18 Å | 0.000 |
| 2 | C1-C2-N4-C5 -178°; C2-N4-C5-O6 60°; N4-C5-O6-H20 -64°; N4-C5-C7-C8 91°; C7-C8-C9-C10 152°; hydrogen bond O6-H···O3 2.18 Å | 0.003 |
| 3 | C1-C2-N4-C5 -179°; C2-N4-C5-O6 59°; N4-C5-O6-H20 -60°; N4-C5-C7-C8 140°; C7-C8-C9-C10 -143°; hydrogen bond O6-H···O3 2.11 Å | 0.026 |
| 4 | C1-C2-N4-C5 178°; C2-N4-C5-O6 67°; N4-C5-O6-H20 -64°; N4-C5-C7-C8 53°; C7-C8-C9-C10 27°; hydrogen bond O6-H···O3 2.28 Å | 0.028 |